## Reaction enthalpies from bond strengths, calculated (isolated molecules, 298.15 K, bond dissociation enthalpies in kcal/mol, machine-learned potential, ±0.5 kcal/mol)

CC(=O)CC(=O)N=CCC(=O)O + hydrogen bromide (Br) → O=C(O)CBr + C=NC(=O)CC(C)=O; broken C-C in CC(=O)CC(=O)N=CCC(=O)O 89.4, Br-H in hydrogen bromide (Br) 87.2; formed C-Br in O=C(O)CBr 62.0, C-H in C=NC(=O)CC(C)=O 100.2; ΔH 176.6 - 162.2 = 14.4 kcal/mol

CP(C)CCC=O + chlorine (ClCl) → CP(C)CC(Cl)C=O + hydrogen chloride (Cl); broken C-H in CP(C)CCC=O 88.1, Cl-Cl in chlorine (ClCl) 57.8; formed C-Cl in CP(C)CC(Cl)C=O 70.6, H-Cl in hydrogen chloride (Cl) 103.0; ΔH 145.9 - 173.6 = -27.7 kcal/mol